Conformers (computed, gas phase, atoms numbered as in the SMILES, hydrogens last, ±0.1 kcal/mol)

COC(=O)CS[C@@H]1C[C@H](C)[C@](C(C)C)(S(N)(=O)=O)CN1

conformer: shape | ΔE (kcal/mol)
1: C1-O2-C3-O4 2°; O2-C3-C5-S6 74°; C3-C5-S6-C7 95°; C5-S6-C7-C8 69°; C9-C11-C12-C13 45°; S6 on C7 equatorial; C10 on C9 equatorial; C12 on C11 equatorial; S15 on C11 axial; hydrogen bond N16-H···O4 2.04 Å | 0.00
2: C1-O2-C3-O4 -2°; O2-C3-C5-S6 -78°; C3-C5-S6-C7 -84°; C5-S6-C7-C8 70°; C9-C11-C12-C13 -87°; S6 on C7 equatorial; C10 on C9 equatorial; C12 on C11 equatorial; S15 on C11 axial; hydrogen bond N16-H···N20 2.10 Å; hydrogen bond N16-H···O4 2.26 Å | 3.77
3: C1-O2-C3-O4 2°; O2-C3-C5-S6 -164°; C3-C5-S6-C7 158°; C5-S6-C7-C8 59°; C9-C11-C12-C13 46°; S6 on C7 equatorial; C10 on C9 equatorial; C12 on C11 equatorial; S15 on C11 axial | 4.89
4: C1-O2-C3-O4 0°; O2-C3-C5-S6 177°; C3-C5-S6-C7 175°; C5-S6-C7-C8 -169°; C9-C11-C12-C13 167°; S6 on C7 equatorial; C10 on C9 equatorial; C12 on C11 equatorial; S15 on C11 axial | 6.45
5: C1-O2-C3-O4 0°; O2-C3-C5-S6 -179°; C3-C5-S6-C7 -91°; C5-S6-C7-C8 51°; C9-C11-C12-C13 42°; S6 on C7 equatorial; C10 on C9 equatorial; C12 on C11 equatorial; S15 on C11 axial | 7.34

COC(=O)CS[C@@H]1CNC[C@@H]1CCCc1cnc[nH]1

1: C1-O2-C3-O4 -1°; O2-C3-C5-S6 -176°; C3-C5-S6-C7 168°; C5-S6-C7-C8 61°; C10-C11-C12-C13 177° | 0.00
2: C1-O2-C3-O4 1°; O2-C3-C5-S6 92°; C3-C5-S6-C7 63°; C5-S6-C7-C8 -161°; C10-C11-C12-C13 167° | 0.00
3: C1-O2-C3-O4 -1°; O2-C3-C5-S6 157°; C3-C5-S6-C7 -76°; C5-S6-C7-C8 -78°; C10-C11-C12-C13 -46° | 1.70
4: C1-O2-C3-O4 1°; O2-C3-C5-S6 104°; C3-C5-S6-C7 -54°; C5-S6-C7-C8 -66°; C10-C11-C12-C13 65° | 3.32
5: C1-O2-C3-O4 -2°; O2-C3-C5-S6 -90°; C3-C5-S6-C7 -66°; C5-S6-C7-C8 -58°; C10-C11-C12-C13 62° | 3.43

COC(=O)CS[C@@H]1CNC[C@H]1CCCc1cnc[nH]1

1: C1-O2-C3-O4 2°; O2-C3-C5-S6 90°; C3-C5-S6-C7 69°; C5-S6-C7-C8 -175°; C10-C11-C12-C13 58°; hydrogen bond N19-H···N9 2.10 Å | 0.00
2: C1-O2-C3-O4 2°; O2-C3-C5-S6 91°; C3-C5-S6-C7 68°; C5-S6-C7-C8 176°; C10-C11-C12-C13 -63° | 0.71
3: C1-O2-C3-O4 0°; O2-C3-C5-S6 175°; C3-C5-S6-C7 63°; C5-S6-C7-C8 169°; C10-C11-C12-C13 -174° | 0.76
4: C1-O2-C3-O4 2°; O2-C3-C5-S6 86°; C3-C5-S6-C7 63°; C5-S6-C7-C8 -88°; C10-C11-C12-C13 -66° | 1.40
5: C1-O2-C3-O4 2°; O2-C3-C5-S6 73°; C3-C5-S6-C7 58°; C5-S6-C7-C8 48°; C10-C11-C12-C13 178° | 1.96

COC(=O)CSc1[nH]c([N+](=O)[O-])c(C(F)(F)F)c1CCO

1: C1-O2-C3-O4 -1°; O2-C3-C5-S6 141°; C3-C5-S6-C7 81°; C5-S6-C7-N8 -62°; N8-C9-N10-O11 -180°; hydrogen bond N8-H···O4 1.94 Å | 0.00
2: C1-O2-C3-O4 1°; O2-C3-C5-S6 -151°; C3-C5-S6-C7 -80°; C5-S6-C7-N8 65°; N8-C9-N10-O11 -4°; hydrogen bond N8-H···O4 1.98 Å | 0.10
3: C1-O2-C3-O4 1°; O2-C3-C5-S6 -152°; C3-C5-S6-C7 -79°; C5-S6-C7-N8 66°; N8-C9-N10-O11 178°; hydrogen bond N8-H···O4 1.98 Å | 0.47
4: C1-O2-C3-O4 -1°; O2-C3-C5-S6 -81°; C3-C5-S6-C7 -28°; C5-S6-C7-N8 88°; N8-C9-N10-O11 -4°; hydrogen bond O21-H···O4 2.07 Å | 0.91
5: C1-O2-C3-O4 0°; O2-C3-C5-S6 -69°; C3-C5-S6-C7 94°; C5-S6-C7-N8 -59°; N8-C9-N10-O11 -178° | 2.49

COC(=O)CSc1c(Br)cnnc1CO

1: C1-O2-C3-O4 3°; O2-C3-C5-S6 84°; C3-C5-S6-C7 -70°; C5-S6-C7-C8 -77°; N12-C13-C14-O15 12°; hydrogen bond O15-H···N12 1.99 Å | 0.00
2: C1-O2-C3-O4 1°; O2-C3-C5-S6 89°; C3-C5-S6-C7 58°; C5-S6-C7-C8 74°; N12-C13-C14-O15 -5°; hydrogen bond O15-H···N12 1.97 Å | 0.23
3: C1-O2-C3-O4 0°; O2-C3-C5-S6 -170°; C3-C5-S6-C7 -63°; C5-S6-C7-C8 -66°; N12-C13-C14-O15 -1°; hydrogen bond O15-H···N12 1.97 Å | 0.73
4: C1-O2-C3-O4 -1°; O2-C3-C5-S6 161°; C3-C5-S6-C7 65°; C5-S6-C7-C8 66°; N12-C13-C14-O15 1°; hydrogen bond O15-H···N12 1.97 Å | 0.74

COC(=O)CSc1cc(C(=O)N[C@@H]2CC[C@](Br)(N(C)CO)S2)no1

1: C1-O2-C3-O4 0°; O2-C3-C5-S6 179°; C3-C5-S6-C7 -179°; C5-S6-C7-C8 142°; C8-C9-C10-O11 -2° | 0.00
2: C1-O2-C3-O4 4°; O2-C3-C5-S6 43°; C3-C5-S6-C7 65°; C5-S6-C7-C8 136°; C8-C9-C10-O11 3° | 0.17
3: C1-O2-C3-O4 1°; O2-C3-C5-S6 137°; C3-C5-S6-C7 -68°; C5-S6-C7-C8 -1°; C8-C9-C10-O11 1° | 3.46
4: C1-O2-C3-O4 0°; O2-C3-C5-S6 -142°; C3-C5-S6-C7 66°; C5-S6-C7-C8 6°; C8-C9-C10-O11 2° | 3.48
5: C1-O2-C3-O4 2°; O2-C3-C5-S6 91°; C3-C5-S6-C7 63°; C5-S6-C7-C8 -120°; C8-C9-C10-O11 -12° | 6.75